Computed bond dissociation enthalpies of CC(C)N1COCC(C(C)(C)C)C2CC2C1 (isolated molecules, 298.15 K, ±3 kJ/mol)

bond: radicals formed, bond dissociation enthalpy (kJ/mol)
C-N: C[CH]C + CC(C)(C)C1COC[N]CC2CC21, 335
C-C: CC(C)N1COC[CH]C2CC2C1 + C[C](C)C, 340
C-C: [CH3] + C[CH]N1COCC(C(C)(C)C)C2CC2C1, 344
C-C: C[C](C)C1COCN(C(C)C)CC2CC21 + [CH3], 360
C-H: CC(C)N1[CH]C2CC2C(C(C)(C)C)COC1 + [H], 375
C-H: C[C](C)N1COCC(C(C)(C)C)C2CC2C1 + [H], 387
C-H: CC(C)N1CO[CH]C(C(C)(C)C)C2CC2C1 + [H], 399
C-H: CC(C)N1[CH]OCC(C(C)(C)C)C2CC2C1 + [H], 404
C-H: CC(C)N1COC[C](C(C)(C)C)C2CC2C1 + [H], 410
C-H: [CH2]C(C)N1COCC(C(C)(C)C)C2CC2C1 + [H], 423
C-H: [CH2]C(C)(C)C1COCN(C(C)C)CC2CC21 + [H], 426
C-H: CC(C)N1COCC(C(C)(C)C)[C]2CC2C1 + [H], 438
C-H: CC(C)N1COCC(C(C)(C)C)C2C[C]2C1 + [H], 444
C-H: CC(C)N1COCC(C(C)(C)C)C2[CH]C2C1 + [H], 453